Enthalpies of homolysis (calculated, isolated molecules, 298.15 K, from a machine-learned potential, ±0.6 kcal/mol):

**C[Si](C)(C)COC(=O)Cc1ccncc1**

bond	radicals formed	enthalpy of homolysis (kcal/mol)
C-Si	[CH3] + C[Si](C)COC(=O)Cc1ccncc1	92.8
C-Si	C[Si](C)C + [CH2]OC(=O)Cc1ccncc1	88.9
C-O	[CH2][Si](C)(C)C + [O]C(=O)Cc1ccncc1	85.7
C-O	C[Si](C)(C)C[O] + O=[C]Cc1ccncc1	92.5
C-C	C[Si](C)(C)CO[C]=O + [CH2]c1ccncc1	82.1
C-C	[CH2]C(=O)OC[Si](C)(C)C + [c]1ccncc1	99.5
C-H	[CH2][Si](C)(C)COC(=O)Cc1ccncc1 + [H]	101.2
C-H	C[Si](C)(C)[CH]OC(=O)Cc1ccncc1 + [H]	95.0
C-H	C[Si](C)(C)COC(=O)[CH]c1ccncc1 + [H]	87.2
C-H	C[Si](C)(C)COC(=O)Cc1[c]cncc1 + [H]	113.6
C-H	C[Si](C)(C)COC(=O)Cc1c[c]ncc1 + [H]	107.4

**Cc1ccc(CC(=O)OCCC#N)cc1**

bond	radicals formed	enthalpy of homolysis (kcal/mol)
C-C	[CH3] + N#CCCOC(=O)Cc1cc[c]cc1	103.5
C-C	Cc1cc[c]cc1 + [CH2]C(=O)OCCC#N	99.7
C-C	[CH2]c1ccc(C)cc1 + N#CCCO[C]=O	83.1
C-O	Cc1ccc(C[C]=O)cc1 + N#CCC[O]	101.0
C-O	Cc1ccc(CC([O])=O)cc1 + [CH2]CC#N	90.4
C-C	[CH2]OC(=O)Cc1ccc(C)cc1 + [CH2]C#N	83.4
C-C	[CH2]COC(=O)Cc1ccc(C)cc1 + [C]#N	121.8
C-H	[CH2]c1ccc(CC(=O)OCCC#N)cc1 + [H]	89.5
C-H	Cc1[c]cc(CC(=O)OCCC#N)cc1 + [H]	112.6
C-H	Cc1c[c]c(CC(=O)OCCC#N)cc1 + [H]	113.3
C-H	Cc1ccc([CH]C(=O)OCCC#N)cc1 + [H]	84.5
C-H	Cc1ccc(CC(=O)O[CH]CC#N)cc1 + [H]	100.3
C-H	Cc1ccc(CC(=O)OC[CH]C#N)cc1 + [H]	95.4

**Cc1ccc(CC(=O)OCS)cc1**

bond	radicals formed	enthalpy of homolysis (kcal/mol)
C-C	[CH3] + O=C(Cc1cc[c]cc1)OCS	103.5
C-C	Cc1cc[c]cc1 + [CH2]C(=O)OCS	98.7
C-C	[CH2]c1ccc(C)cc1 + O=[C]OCS	81.4
C-O	Cc1ccc(C[C]=O)cc1 + [O]CS	99.4
C-O	Cc1ccc(CC([O])=O)cc1 + [CH2]S	83.0
C-S	[CH2]OC(=O)Cc1ccc(C)cc1 + [SH]	74.8
C-H	[CH2]c1ccc(CC(=O)OCS)cc1 + [H]	89.5
C-H	Cc1[c]cc(CC(=O)OCS)cc1 + [H]	112.6
C-H	Cc1c[c]c(CC(=O)OCS)cc1 + [H]	112.9
C-H	Cc1ccc([CH]C(=O)OCS)cc1 + [H]	83.5
C-H	Cc1ccc(CC(=O)O[CH]S)cc1 + [H]	97.0
S-H	Cc1ccc(CC(=O)OC[S])cc1 + [H]	87.9

**Cc1ccc(COC(=O)C[N+](=O)[O-])cc1**

bond	radicals formed	enthalpy of homolysis (kcal/mol)
C-C	[CH3] + O=C(C[N+](=O)[O-])OCc1cc[c]cc1	103.7
C-C	Cc1cc[c]cc1 + [CH2]OC(=O)C[N+](=O)[O-]	103.8
C-O	[CH2]c1ccc(C)cc1 + [O]C(=O)C[N+](=O)[O-]	80.6
C-O	Cc1ccc(C[O])cc1 + O=[C]C[N+](=O)[O-]	101.0
C-C	Cc1ccc(CO[C]=O)cc1 + [CH2][N+](=O)[O-]	88.2
C-H	[CH2]c1ccc(COC(=O)C[N+](=O)[O-])cc1 + [H]	89.6
C-H	Cc1[c]cc(COC(=O)C[N+](=O)[O-])cc1 + [H]	112.7
C-H	Cc1c[c]c(COC(=O)C[N+](=O)[O-])cc1 + [H]	112.7
C-H	Cc1ccc([CH]OC(=O)C[N+](=O)[O-])cc1 + [H]	87.7
C-H	Cc1ccc(COC(=O)[CH][N+](=O)[O-])cc1 + [H]	99.4
C-N	[CH2]C(=O)OCc1ccc(C)cc1 + O=[N+][O-]	52.4

**N#CCC(=O)OCC(=O)O**

bond	radicals formed	enthalpy of homolysis (kcal/mol)
C-C	[C]#N + [CH2]C(=O)OCC(=O)O	112.9
C-C	[CH2]C#N + O=[C]OCC(=O)O	84.4
C-O	N#CC[C]=O + [O]CC(=O)O	101.8
C-O	N#CCC([O])=O + [CH2]C(=O)O	85.1
C-C	[CH2]OC(=O)CC#N + O=[C]O	90.5
C-O	N#CCC(=O)OC[C]=O + [OH]	109.8
C-H	N#C[CH]C(=O)OCC(=O)O + [H]	91.3
C-H	N#CCC(=O)O[CH]C(=O)O + [H]	94.6
O-H	N#CCC(=O)OCC([O])=O + [H]	112.4

**N#CCC(=O)OCC(N)=O**

bond	radicals formed	enthalpy of homolysis (kcal/mol)
C-C	[C]#N + [CH2]C(=O)OCC(N)=O	113.7
C-C	[CH2]C#N + NC(=O)CO[C]=O	84.1
C-O	N#CC[C]=O + NC(=O)C[O]	99.6
C-O	N#CCC([O])=O + [CH2]C(N)=O	87.9
C-C	[CH2]OC(=O)CC#N + N[C]=O	87.4
C-N	N#CCC(=O)OC[C]=O + [NH2]	101.4
C-H	N#C[CH]C(=O)OCC(N)=O + [H]	91.3
C-H	N#CCC(=O)O[CH]C(N)=O + [H]	94.3
N-H	N#CCC(=O)OCC([NH])=O + [H]	114.3